Vibrations, calculated (isolated molecules, harmonic)

**CP(C)[C@H]1CCCC[C@H]2[C@H]1NCN2/C=C/F, C12H22FN2P**

Frequencies (harmonic, cm-1): 27, 59, 76, 92, 126, 157, 160, 182, 190, 220, 225, 257, 260, 268, 271, 296, 313, 343, 368, 403, 431, 469, 494, 507, 582, 614, 685, 706, 719, 728, 734, 814, 830, 832, 842, 882, 909, 920, 926, 944, 947, 965, 974, 990, 1014, 1046, 1065, 1093, 1104, 1116, 1130, 1148, 1162, 1170, 1188, 1219, 1235, 1258, 1268, 1296, 1306, 1317, 1326, 1330, 1335, 1342, 1349, 1358, 1378, 1383, 1386, 1391, 1398, 1399, 1405, 1466, 1471, 1477, 1486, 1489, 1492, 1496, 1504, 1506, 1528, 1720, 2969, 3002, 3007, 3015, 3019, 3024, 3024, 3025, 3026, 3041, 3069, 3070, 3076, 3089, 3109, 3110, 3113, 3137, 3143, 3186, 3240, 3432
Zero-point energy: 209.0 kcal/mol
Entropy at 298.15 K (vibrations below 60 cm^-1 counted as 60): 541.7 J/(mol K)
Rotational constants (GHz): 0.606, 0.318, 0.272

**CP(C)[C@H]1CCCC[C@@H]2CCC[C@H]21, C12H23P**

Frequencies (harmonic, cm-1): 66, 74, 108, 142, 170, 184, 212, 227, 253, 263, 266, 284, 300, 336, 377, 386, 443, 477, 539, 589, 612, 680, 712, 721, 784, 807, 828, 835, 868, 878, 894, 910, 927, 933, 963, 968, 971, 980, 1010, 1045, 1058, 1068, 1079, 1102, 1116, 1138, 1166, 1182, 1215, 1228, 1249, 1263, 1274, 1297, 1304, 1314, 1322, 1331, 1335, 1341, 1344, 1352, 1374, 1377, 1386, 1393, 1397, 1398, 1468, 1469, 1478, 1484, 1488, 1492, 1493, 1497, 1501, 1504, 1514, 2984, 2999, 3003, 3004, 3012, 3022, 3024, 3026, 3030, 3032, 3036, 3046, 3056, 3062, 3069, 3081, 3089, 3090, 3103, 3106, 3107, 3135, 3144
Zero-point energy: 207.4 kcal/mol
Entropy at 298.15 K (vibrations below 60 cm^-1 counted as 60): 480.8 J/(mol K)
Rotational constants (GHz): 0.905, 0.599, 0.410